Enthalpies of isomers, calculated (isolated molecules, 298.15 K)

C9H16N2O3S (±0.03 eV)

isomer,enthalpy above the lowest of these (eV)
CC(=O)[C@@]1(S(N)(=O)=O)CC[C@H]2NCC[C@H]21,0.000
CN(C)[C@@]1(C(=O)O)O[C@@H](S)[C@@H]2CCN[C@@H]21,0.162
C[C@@]1(C(=O)N[C@H]2SCCN2CO)CCO1,0.525
CC(C)[C@@](C)(OCO)c1snnc1CO,1.006

C12H15NO2S (±0.03 eV)

isomer,enthalpy above the lowest of these (eV)
COC(CSC)(OC)c1ccc(C#N)cc1,0.000
C=CO[C@@H](/C=C/c1ccc(N)cc1)[S@](C)=O,1.106
C=C(CO/C=C/[S@@](C)=O)c1ccc(N)cc1,1.149

C6H7ClN2OS (±0.009 eV)

isomer,enthalpy above the lowest of these (eV)
C[C@@H](/C=C/Cl)Oc1nncs1,0.000
C[C@@H](/C=C\Cl)Oc1nncs1,0.035

C13H16N2 (±0.011 eV)

isomer,enthalpy above the lowest of these (eV)
CCCN(C)/C=C/c1ccc(C#N)cc1,0.000
CCCN(C)/C=C\c1ccc(C#N)cc1,0.211

C5H6O4S (±0.02 eV)

isomer,enthalpy above the lowest of these (eV)
O=C(S)/C=C\[C@@H](O)C(=O)O,0.000
C[S@@](=O)CC(=C=O)C(=O)O,0.816

C18H30N2OS (±0.014 eV)

isomer,enthalpy above the lowest of these (eV)
O=C(C[C@@H]1CCC[C@@H]2NSC[C@H]2NC1)[C@H]1CCC[C@H]2CC[C@H]21,0.000
O=C(C[C@@H]1CCC[C@@H]2NSC[C@@H]2NC1)[C@H]1CCC[C@H]2CC[C@@H]21,0.174
O=C(C[C@@H]1CCC[C@@H]2NSC[C@H]2NC1)[C@@H]1CCC[C@H]2CC[C@@H]21,0.269
O=C(C[C@@H]1CCC[C@H]2NSC[C@@H]2NC1)[C@@H]1CCC[C@@H]2CC[C@H]21,0.285

C11H10N2O4 (±0.012 eV)

isomer,enthalpy above the lowest of these (eV)
NC(=O)[C@@H]1C(=O)NC(=O)[C@H]1Oc1ccccc1,0.000
NC(=O)[C@@H]1C(=O)NC(=O)[C@@H]1Oc1ccccc1,0.124

C14H26N2O2 (±0.012 eV)

isomer,enthalpy above the lowest of these (eV)
CN[C@@H]1CCC[C@@H](NCC2CC2)C[C@H]1C(=O)OC,0.000
CN[C@@H]1CCC[C@H](NCC2CC2)C[C@@H]1C(=O)OC,0.006
CN[C@@H]1CCC[C@@H](NCC2CC2)C[C@@H]1C(=O)OC,0.011
CN[C@@H]1CCC[C@H](NCC2CC2)C[C@H]1C(=O)OC,0.014